Conformers of CC(C)[C@@]1(OC(F)(F)F)[C@H](Cl)[C@H]1C#N (calculated, isolated molecules, atoms numbered as in the SMILES, hydrogens last, from a machine-learned potential, ±0.004 eV):

conformer: shape | ΔE (eV)
- 1: C1-C2-C4-O5 66°; C2-C4-O5-C6 -113°; C4-O5-C6-F7 161° | 0.000
- 2: C1-C2-C4-O5 -166°; C2-C4-O5-C6 61°; C4-O5-C6-F7 -90° | 0.048
- 3: C1-C2-C4-O5 51°; C2-C4-O5-C6 70°; C4-O5-C6-F7 148° | 0.054
- 4: C1-C2-C4-O5 -179°; C2-C4-O5-C6 -67°; C4-O5-C6-F7 -39° | 0.105